## Bonds broken and formed (computed, gas phase, 298.15 K, bond dissociation enthalpies in kJ/mol, ±2 kJ/mol)

C=CC1CCCCC1C(N)=O + CCl -> C=CC + NC(=O)C1CCCCC1Cl: ΔH -15 kJ/mol
  broken: C-C in C=CC1CCCCC1C(N)=O 421, C-Cl in CCl 350
  formed: C-C in C=CC 423, C-Cl in NC(=O)C1CCCCC1Cl 363

C=CC1CCCCC1C=C + OO -> O + C=CC1CCCCC1C(=C)O: ΔH -286 kJ/mol
  broken: H-C in C=CC1CCCCC1C=C 451, O-O in OO 210
  formed: H-O in O 496, C-O in C=CC1CCCCC1C(=C)O 451